# Calculated enthalpies of isomers (gas phase, 298.15 K, from a machine-learned potential, ±0.2 kcal/mol)

## C14H17NO2

isomer: relative enthalpy (kcal/mol)
- C=C(/C=C/c1ccc([N+](=O)[O-])cc1)C(C)(C)C: 0.0
- C=C(/C=C\c1ccc([N+](=O)[O-])cc1)C(C)(C)C: 2.8

## C6H8FNO2

- COC(=O)/C=C/C=N/CF: 0.0
- COC(=O)/C=C\C=N\CF: 1.8
- COC(=O)/C=C/C=N\CF: 4.9
- COC(=O)/C=C\C=N/CF: 7.2

## C10H8O2S

- c1coc([C@H]2O[C@@H]2c2cccs2)c1: 0.0
- c1coc([C@H]2O[C@H]2c2cccs2)c1: 1.6